Acidities of NCC#CCCl (calculated, isolated molecules, 298.15 K, ±1.8 kJ/mol)

ion formed: atom; deprotonation enthalpy (kJ/mol)
[NH-]CC#CCCl: N; 1623